## Computed electron affinities of radicals (gas phase, 298.15 K, machine-learned potential, ±0.5 kcal/mol)

radical,anion,electron affinity (kcal/mol)
C=CCC(C)[CH]C#N,C=CCC(C)[CH-]C#N,35.3
CP(C)[CH]C(=O)SCP(C)C,CP(C)[CH-]C(=O)SCP(C)C,57.1
C=C(C)c1ncccc1[S],C=C(C)c1ncccc1[S-],60.3